**Deprotonation enthalpies of CC(C)C(C#N)CC=O (calculated, isolated molecules, 298.15 K, machine-learned potential, ±0.5 kcal/mol)**

| ion formed | atom | deprotonation enthalpy (kcal/mol) |
| --- | --- | --- |
| CC(C)C(C#N)[CH-]C=O | C | 348.5 |
| CC(C)[C-](C#N)CC=O | C | 362.9 |